Distorted molecules: calculated positions (Å), displacements from the relaxed shape (Å), forces (eV/Å, ±0.009) and work on the way back, half of force times distance (eV); atoms in the order of the SMILES, hydrogens last

CP(C)CCB(O)O:

{"atoms": ["C", "P", "C", "C", "C", "B", "O", "O", "H", "H", "H", "H", "H", "H", "H", "H", "H", "H", "H", "H"],
 "positions": [[0.296, -1.765, 1.293], [0.814, -0.821, -0.169], [2.581, -0.673, 0.164], [0.267, 0.898, 0.312], [-1.248, 1.088, 0.139], [-1.874, 0.971, -1.264], [-1.402, 0.15, -2.262], [-2.941, 1.71, -1.514], [0.689, -2.788, 1.225], [-0.851, -1.879, 1.268], [0.608, -1.31, 2.194], [3.101, -1.672, 0.077], [2.804, -0.305, 1.173], [3.068, -0.014, -0.566], [0.768, 1.554, -0.383], [0.637, 1.102, 1.292], [-1.518, 2.06, 0.514], [-1.771, 0.382, 0.836], [-0.665, -0.391, -2.01], [-3.333, 1.529, -2.431]],
 "displacements": [[0.028, -0.006, 0.005], [-0.003, -0.013, 0.009], [-0.026, -0.004, -0.017], [-0.001, 0.012, 0.023], [0.0, -0.005, -0.025], [0.001, 0.013, 0.019], [0.0, -0.001, 0.01], [0.05, 0.01, 0.034], [0.011, -0.022, -0.011], [-0.034, -0.039, -0.028], [0.009, -0.023, -0.021], [0.023, -0.026, -0.011], [0.023, -0.022, -0.014], [-0.004, -0.014, -0.024], [-0.029, -0.022, -0.009], [0.03, 0.004, -0.016], [-0.004, -0.017, -0.038], [-0.004, -0.001, 0.017], [-0.022, -0.009, -0.011], [-0.012, 0.011, 0.0]],
 "forces": [[-2.108, -1.177, -1.012], [-0.335, 0.432, -0.231], [1.449, -0.8, 0.045], [-0.383, -0.993, -1.227], [0.27, -0.619, 1.787], [1.365, -1.466, -0.817], [-0.883, 0.67, -0.174], [-2.506, 0.658, -2.447], [-0.01, 0.288, 0.058], [1.705, 0.274, 0.183], [0.26, 0.463, 1.059], [-0.646, 0.9, 0.003], [-0.145, 0.056, -0.143], [-0.199, -0.103, 0.169], [0.363, 0.322, -0.209], [0.055, 0.257, 0.84], [-0.136, 0.503, 0.258], [0.221, 0.409, -0.547], [0.67, -0.456, 0.304], [0.992, 0.377, 2.098]],
 "work": [[0.029], [0.003], [0.018], [0.02], [0.021], [0.017], [0.001], [0.101], [0.004], [0.037], [0.015], [0.019], [0.001], [0.001], [0.008], [0.005], [0.009], [0.005], [0.007], [0.004]]}

Sum of the work: 0.324 eV. Energy above the relaxed shape: 0.325 eV

CC(=O)[C@H](O)CC(C)C:

{"atoms": ["C", "C", "O", "C", "O", "C", "C", "C", "C", "H", "H", "H", "H", "H", "H", "H", "H", "H", "H", "H", "H", "H", "H"],
 "positions": [[-1.028, -1.63, 2.307], [-0.339, -0.279, 2.384], [-0.482, 0.442, 3.309], [0.38, 0.192, 1.161], [0.909, 1.486, 1.341], [-0.416, 0.163, -0.105], [0.331, 0.723, -1.347], [-0.63, 0.778, -2.525], [1.525, -0.096, -1.662], [-0.331, -2.342, 1.793], [-1.263, -1.951, 3.329], [-1.97, -1.548, 1.761], [1.268, -0.514, 1.067], [0.664, 1.687, 2.26], [-1.331, 0.792, 0.025], [-0.741, -0.862, -0.321], [0.609, 1.726, -1.059], [-0.161, 1.173, -3.379], [-1.569, 1.361, -2.309], [-0.977, -0.259, -2.766], [1.984, 0.29, -2.561], [2.265, -0.096, -0.887], [1.275, -1.15, -1.882]],
 "displacements": [[-0.011, -0.005, -0.016], [0.038, -0.011, 0.019], [-0.001, -0.027, -0.015], [-0.042, 0.0, 0.002], [-0.02, 0.007, -0.045], [0.01, -0.002, 0.006], [0.027, 0.015, -0.01], [0.022, 0.025, -0.002], [-0.012, 0.023, 0.015], [0.045, 0.007, -0.029], [-0.018, 0.001, -0.003], [-0.024, 0.011, 0.007], [0.016, 0.005, 0.018], [0.008, -0.022, -0.025], [-0.005, 0.031, -0.039], [0.005, 0.001, -0.01], [-0.014, 0.001, 0.046], [0.002, 0.001, 0.023], [-0.04, -0.001, -0.008], [0.019, -0.008, 0.013], [-0.031, 0.028, 0.019], [-0.013, -0.002, -0.008], [0.01, 0.012, -0.023]],
 "forces": [[1.006, -0.43, 0.11], [-1.38, -1.573, -2.192], [0.094, 1.693, 2.351], [2.402, -0.413, -0.366], [-0.387, -0.06, 0.75], [-1.175, 0.314, -0.902], [-1.393, -0.107, 1.164], [-1.747, -0.991, 1.074], [0.442, -0.83, -0.904], [-0.885, 0.374, 0.445], [0.18, -0.056, -0.325], [0.24, 0.036, -0.134], [-0.836, 0.442, -0.065], [0.173, 0.285, -0.19], [0.532, -0.494, 0.078], [-0.023, 0.085, 0.001], [0.296, 0.336, -0.132], [0.529, 0.553, -1.11], [1.023, -0.398, -0.119], [0.302, 0.712, 0.082], [0.33, 0.07, -0.239], [0.381, 0.088, 0.467], [-0.103, 0.366, 0.157]],
 "work": [[0.005], [0.038], [0.041], [0.051], [0.013], [0.009], [0.025], [0.033], [0.019], [0.025], [0.001], [0.003], [0.006], [0.0], [0.011], [0.0], [0.005], [0.012], [0.02], [-0.001], [0.006], [0.004], [0.0]]}

Sum of the work: 0.327 eV. Energy above the relaxed shape: 0.325 eV

CC(=O)O[C@@H]1C=C[C@@H](C#N)C=C1:

{"atoms": ["C", "C", "O", "O", "C", "C", "C", "C", "C", "N", "C", "C", "H", "H", "H", "H", "H", "H", "H", "H", "H"],
 "positions": [[-0.524, -3.002, -2.168], [0.276, -1.939, -1.753], [1.274, -1.446, -2.283], [-0.147, -1.407, -0.492], [0.649, -0.298, 0.073], [0.262, -0.326, 1.476], [-0.242, 0.681, 2.131], [-0.481, 2.07, 1.474], [0.228, 3.151, 2.127], [0.827, 3.998, 2.582], [-0.23, 2.064, 0.028], [0.282, 0.976, -0.672], [-0.481, -3.82, -1.578], [-1.519, -2.659, -2.284], [-0.16, -3.303, -3.228], [1.636, -0.519, -0.145], [0.456, -1.273, 2.006], [-0.385, 0.712, 3.18], [-1.595, 2.209, 1.618], [-0.541, 2.949, -0.574], [0.345, 1.054, -1.703]],
 "displacements": [[-0.027, 0.017, 0.04], [-0.054, -0.071, -0.034], [-0.02, -0.037, -0.008], [0.001, -0.01, 0.057], [0.057, -0.008, 0.045], [-0.025, -0.022, -0.011], [-0.04, -0.061, -0.016], [0.05, 0.02, -0.007], [0.009, 0.004, 0.013], [0.018, -0.01, -0.03], [0.053, 0.026, 0.031], [0.069, -0.011, -0.023], [-0.06, 0.024, -0.076], [0.023, 0.066, -0.022], [-0.021, 0.027, -0.046], [-0.015, -0.027, 0.0], [-0.033, -0.045, -0.006], [-0.001, 0.031, -0.031], [-0.006, -0.063, -0.039], [-0.018, 0.002, -0.035], [-0.03, 0.025, 0.014]],
 "forces": [[-0.477, -0.606, -5.374], [4.092, 4.943, 2.85], [-1.989, -1.176, 0.526], [0.215, -0.916, -1.763], [-2.555, 0.289, -2.218], [0.903, -1.574, 0.794], [0.201, 2.889, -0.232], [-1.74, -1.613, 0.752], [-1.265, -1.96, -0.892], [1.474, 2.185, 1.244], [0.779, -1.4, -3.222], [-1.4, 1.876, 4.132], [0.059, -2.438, 2.108], [-1.124, 0.136, 0.104], [-0.602, 0.402, 1.785], [2.164, -0.557, 0.009], [-0.159, 0.506, -0.337], [-0.328, -0.448, 0.779], [1.018, 0.333, -0.053], [0.361, -0.664, 0.715], [0.373, -0.209, -1.709]],
 "work": [[0.106], [0.334], [-0.04], [0.046], [0.124], [-0.002], [0.09], [0.062], [0.015], [0.016], [0.047], [0.106], [0.111], [0.01], [0.029], [0.009], [0.008], [0.019], [0.013], [0.016], [0.02]]}

Sum of the work: 1.141 eV. Energy above the relaxed shape: 1.139 eV

COCCc1ccc(OC)cc1:

{"atoms": ["C", "O", "C", "C", "C", "C", "C", "C", "O", "C", "C", "C", "H", "H", "H", "H", "H", "H", "H", "H", "H", "H", "H", "H", "H", "H"],
 "positions": [[3.237, -1.652, -3.076], [1.96, -1.06, -3.103], [1.452, -0.862, -1.804], [0.089, -0.207, -1.916], [-0.518, 0.04, -0.563], [-1.274, -0.946, 0.077], [-1.813, -0.738, 1.334], [-1.429, 0.441, 1.623], [-2.183, 0.596, 3.217], [-1.978, 1.816, 3.901], [-0.847, 1.469, 1.377], [-0.314, 1.239, 0.108], [3.957, -1.016, -2.552], [3.211, -2.628, -2.583], [3.557, -1.782, -4.106], [2.13, -0.225, -1.222], [1.369, -1.822, -1.278], [0.199, 0.731, -2.462], [-0.558, -0.854, -2.51], [-1.451, -1.89, -0.425], [-2.406, -1.495, 1.825], [-2.518, 1.728, 4.838], [-2.372, 2.659, 3.332], [-0.918, 1.981, 4.105], [-0.671, 2.418, 1.86], [0.264, 2.022, -0.365]],
 "displacements": [[0.0, 0.0, 0.0], [0.0, 0.0, 0.0], [0.0, 0.0, 0.0], [0.0, 0.0, 0.0], [0.0, 0.0, 0.0], [0.0, 0.0, 0.0], [0.0, 0.0, 0.0], [0.174, -0.036, -0.368], [0.0, 0.0, 0.0], [0.0, 0.0, 0.0], [0.0, 0.0, 0.0], [0.0, 0.0, 0.0], [0.0, 0.0, 0.0], [0.0, 0.0, 0.0], [0.0, 0.0, 0.0], [0.0, 0.0, 0.0], [0.0, 0.0, 0.0], [0.0, 0.0, 0.0], [0.0, 0.0, 0.0], [0.0, 0.0, 0.0], [0.0, 0.0, 0.0], [0.0, 0.0, 0.0], [0.0, 0.0, 0.0], [0.0, 0.0, 0.0], [0.0, 0.0, 0.0], [0.0, 0.0, 0.0]],
 "forces": [[0.025, -0.031, -0.032], [-0.032, 0.008, 0.028], [0.014, -0.011, -0.01], [-0.013, 0.002, -0.035], [0.159, 0.157, -0.163], [-0.127, -1.565, -1.151], [-0.106, -4.725, -3.944], [-7.744, -2.227, 13.296], [0.788, -0.165, -1.651], [0.089, -0.754, -0.774], [5.806, 7.657, -4.692], [1.266, 0.934, -1.716], [0.001, 0.008, 0.005], [-0.01, 0.006, 0.002], [-0.002, 0.007, 0.022], [0.006, 0.009, 0.006], [0.004, -0.001, 0.005], [-0.005, -0.008, 0.017], [0.003, 0.017, 0.012], [0.075, -0.019, -0.183], [0.079, 0.653, 0.43], [-0.037, 0.08, 0.133], [-0.049, 0.234, 0.055], [0.103, 0.155, 0.133], [-0.365, -0.379, 0.388], [0.073, -0.039, -0.182]],
 "work": [[0.0], [0.0], [0.0], [0.0], [0.0], [0.0], [0.0], [3.08], [0.0], [0.0], [0.0], [0.0], [0.0], [0.0], [0.0], [0.0], [0.0], [0.0], [0.0], [0.0], [0.0], [0.0], [0.0], [0.0], [0.0], [0.0]]}

Sum of the work: 3.080 eV. Energy above the relaxed shape: 3.785 eV

NCC1=CCCS1(=O)=O:

{"atoms": ["N", "C", "C", "C", "C", "C", "S", "O", "O", "H", "H", "H", "H", "H", "H", "H", "H", "H"],
 "positions": [[1.99, 1.14, 1.607], [1.099, 1.609, 0.553], [0.258, 0.54, -0.083], [0.174, -0.06, -1.153], [-0.701, -1.052, -1.642], [-1.348, -1.504, -0.332], [-1.081, -0.162, 0.821], [-0.632, -0.657, 2.092], [-2.194, 0.743, 0.786], [2.616, 0.436, 1.238], [1.449, 0.686, 2.334], [0.443, 2.372, 0.974], [1.691, 2.09, -0.226], [1.034, 0.336, -2.043], [-0.235, -1.894, -2.152], [-1.445, -0.636, -2.323], [-2.417, -1.683, -0.393], [-0.843, -2.37, 0.09]],
 "displacements": [[0.0, 0.0, 0.0], [0.0, 0.0, 0.0], [0.0, 0.0, 0.0], [-0.144, -0.066, 0.149], [0.0, 0.0, 0.0], [0.0, 0.0, 0.0], [0.0, 0.0, 0.0], [0.0, 0.0, 0.0], [0.0, 0.0, 0.0], [0.0, 0.0, 0.0], [0.0, 0.0, 0.0], [0.0, 0.0, 0.0], [0.0, 0.0, 0.0], [0.0, 0.0, 0.0], [0.0, 0.0, 0.0], [0.0, 0.0, 0.0], [0.0, 0.0, 0.0], [0.0, 0.0, 0.0]],
 "forces": [[-0.09, -0.046, -0.053], [0.164, -0.008, -0.221], [-1.096, 2.207, 6.644], [6.624, 1.082, -10.611], [-2.284, -1.814, 0.526], [-0.762, -0.668, 0.139], [-0.31, 0.268, 0.995], [-0.055, -0.163, 0.139], [-0.164, -0.004, -0.026], [0.018, 0.008, -0.002], [0.003, 0.013, -0.005], [-0.036, -0.059, -0.035], [0.009, -0.012, -0.026], [-2.275, -1.062, 2.337], [0.23, 0.218, 0.069], [0.072, 0.08, 0.021], [-0.034, -0.04, 0.109], [-0.014, 0.004, 0.002]],
 "work": [[0.0], [0.0], [0.0], [1.303], [0.0], [0.0], [0.0], [0.0], [0.0], [0.0], [0.0], [0.0], [0.0], [0.0], [0.0], [0.0], [0.0], [0.0]]}

Sum of the work: 1.303 eV. Energy above the relaxed shape: 1.414 eV